Bond lengths and angles, computed (isolated molecules, atoms numbered as in the SMILES, hydrogens last)

**O=C[C@@H](NC1CCSCC1)c1[nH]ccc1/C=C/[C@@H]1CCCCO1**

| bond | length (Å) |
| --- | --- |
| O1=C2 | 1.205 |
| C2-C3 | 1.519 |
| C3-N4 | 1.447 |
| N4-C5 | 1.454 |
| C5-C6 | 1.523 |
| C6-C7 | 1.521 |
| C7-S8 | 1.806 |
| S8-C9 | 1.806 |
| C9-C10 | 1.521 |
| C3-C11 | 1.507 |
| C11:N12 | 1.374 |
| N12:C13 | 1.366 |
| C13:C14 | 1.369 |
| C14:C15 | 1.428 |
| C15-C16 | 1.457 |
| C16=C17 | 1.337 |
| C17-C18 | 1.508 |
| C18-C19 | 1.529 |
| C19-C20 | 1.523 |
| C20-C21 | 1.523 |
| C21-C22 | 1.517 |
| C22-O23 | 1.423 |
| C10-C5 | 1.525 |
| C15:C11 | 1.393 |
| O23-C18 | 1.422 |
| C2-H24 | 1.102 |
| C3-H25 | 1.101 |
| N4-H26 | 1.012 |
| C5-H27 | 1.102 |
| C6-H28 | 1.092 |
| C6-H29 | 1.095 |
| C7-H30 | 1.092 |
| C7-H31 | 1.089 |
| C9-H32 | 1.089 |
| C9-H33 | 1.092 |
| C10-H34 | 1.093 |
| C10-H35 | 1.092 |
| N12-H36 | 1.003 |
| C13-H37 | 1.075 |
| C14-H38 | 1.077 |
| C16-H39 | 1.085 |
| C17-H40 | 1.082 |
| C18-H41 | 1.093 |
| C19-H42 | 1.092 |
| C19-H43 | 1.092 |
| C20-H44 | 1.091 |
| C20-H45 | 1.094 |
| C21-H46 | 1.091 |
| C21-H47 | 1.092 |
| C22-H48 | 1.095 |
| C22-H49 | 1.088 |

| angle | value (degrees) |
| --- | --- |
| O1-C2-C3 | 124.0 |
| C2-C3-N4 | 110.0 |
| C2-C3-C11 | 107.7 |
| N4-C3-C11 | 118.9 |
| C3-N4-C5 | 118.4 |
| N4-C5-C6 | 107.9 |
| N4-C5-C10 | 110.3 |
| C6-C5-C10 | 111.5 |
| C5-C6-C7 | 112.2 |
| C6-C7-S8 | 112.5 |
| C7-S8-C9 | 97.4 |
| S8-C9-C10 | 112.5 |
| C9-C10-C5 | 112.1 |
| C3-C11-N12 | 118.1 |

**O=C[C@@H](NC1CCSCC1)c1[nH]ccc1/C=C/[C@H]1CCCCO1**

| bond | length (Å) |
| --- | --- |
| O1=C2 | 1.205 |
| C2-C3 | 1.521 |
| C3-N4 | 1.458 |
| N4-C5 | 1.463 |
| C5-C6 | 1.524 |
| C6-C7 | 1.521 |
| C7-S8 | 1.805 |
| S8-C9 | 1.804 |
| C9-C10 | 1.523 |
| C3-C11 | 1.502 |
| C11:N12 | 1.369 |
| N12:C13 | 1.370 |
| C13:C14 | 1.369 |
| C14:C15 | 1.429 |
| C15-C16 | 1.457 |
| C16=C17 | 1.339 |
| C17-C18 | 1.501 |
| C18-C19 | 1.528 |
| C19-C20 | 1.525 |
| C20-C21 | 1.524 |
| C21-C22 | 1.518 |
| C22-O23 | 1.420 |
| C10-C5 | 1.531 |
| C15:C11 | 1.385 |
| O23-C18 | 1.431 |
| C2-H24 | 1.105 |
| C3-H25 | 1.093 |
| N4-H26 | 1.013 |
| C5-H27 | 1.097 |
| C6-H28 | 1.093 |
| C6-H29 | 1.091 |
| C7-H30 | 1.089 |
| C7-H31 | 1.092 |
| C9-H32 | 1.089 |
| C9-H33 | 1.093 |
| C10-H34 | 1.093 |
| C10-H35 | 1.092 |
| N12-H36 | 1.003 |
| C13-H37 | 1.075 |
| C14-H38 | 1.076 |
| C16-H39 | 1.087 |
| C17-H40 | 1.084 |
| C18-H41 | 1.090 |
| C19-H42 | 1.091 |
| C19-H43 | 1.092 |
| C20-H44 | 1.093 |
| C20-H45 | 1.090 |
| C21-H46 | 1.092 |
| C21-H47 | 1.091 |
| C22-H48 | 1.088 |
| C22-H49 | 1.096 |

| angle | value (degrees) |
| --- | --- |
| O1-C2-C3 | 123.5 |
| C2-C3-N4 | 108.1 |
| C2-C3-C11 | 109.0 |
| N4-C3-C11 | 116.9 |
| C3-N4-C5 | 115.6 |
| N4-C5-C6 | 107.8 |
| N4-C5-C10 | 114.2 |
| C6-C5-C10 | 111.8 |
| C5-C6-C7 | 112.8 |
| C6-C7-S8 | 112.8 |
| C7-S8-C9 | 97.2 |
| S8-C9-C10 | 112.8 |
| C9-C10-C5 | 112.6 |
| C3-C11-N12 | 121.1 |

**O=C[C@@H](NC1CCSCC1)c1[nH]ccc1/C=C\[C@@H]1CCCCO1**

| bond | length (Å) |
| --- | --- |
| O1=C2 | 1.204 |
| C2-C3 | 1.519 |
| C3-N4 | 1.474 |
| N4-C5 | 1.466 |
| C5-C6 | 1.523 |
| C6-C7 | 1.521 |
| C7-S8 | 1.806 |
| S8-C9 | 1.805 |
| C9-C10 | 1.522 |
| C3-C11 | 1.483 |
| C11:N12 | 1.365 |
| N12:C13 | 1.366 |
| C13:C14 | 1.372 |
| C14:C15 | 1.428 |
| C15-C16 | 1.466 |
| C16=C17 | 1.341 |
| C17-C18 | 1.497 |
| C18-C19 | 1.528 |
| C19-C20 | 1.525 |
| C20-C21 | 1.525 |
| C21-C22 | 1.519 |
| C22-O23 | 1.421 |
| C10-C5 | 1.529 |
| C15:C11 | 1.380 |
| O23-C18 | 1.413 |
| C2-H24 | 1.109 |
| C3-H25 | 1.096 |
| N4-H26 | 1.016 |
| C5-H27 | 1.095 |
| C6-H28 | 1.094 |
| C6-H29 | 1.092 |
| C7-H30 | 1.089 |
| C7-H31 | 1.092 |
| C9-H32 | 1.089 |
| C9-H33 | 1.092 |
| C10-H34 | 1.093 |
| C10-H35 | 1.094 |
| N12-H36 | 1.003 |
| C13-H37 | 1.075 |
| C14-H38 | 1.077 |
| C16-H39 | 1.087 |
| C17-H40 | 1.086 |
| C18-H41 | 1.104 |
| C19-H42 | 1.094 |
| C19-H43 | 1.091 |
| C20-H44 | 1.094 |
| C20-H45 | 1.090 |
| C21-H46 | 1.091 |
| C21-H47 | 1.093 |
| C22-H48 | 1.097 |
| C22-H49 | 1.087 |

| angle | value (degrees) |
| --- | --- |
| O1-C2-C3 | 125.6 |
| C2-C3-N4 | 104.5 |
| C2-C3-C11 | 114.1 |
| N4-C3-C11 | 110.7 |
| C3-N4-C5 | 114.7 |
| N4-C5-C6 | 107.8 |
| N4-C5-C10 | 114.0 |
| C6-C5-C10 | 112.1 |
| C5-C6-C7 | 112.6 |
| C6-C7-S8 | 112.7 |
| C7-S8-C9 | 97.2 |
| S8-C9-C10 | 112.7 |
| C9-C10-C5 | 112.3 |
| C3-C11-N12 | 121.6 |

**O=C[C@@H](NC1CCSCC1)c1[nH]ccc1/C=C\[C@H]1CCCCO1**

| bond | length (Å) |
| --- | --- |
| O1=C2 | 1.210 |
| C2-C3 | 1.516 |
| C3-N4 | 1.473 |
| N4-C5 | 1.468 |
| C5-C6 | 1.522 |
| C6-C7 | 1.522 |
| C7-S8 | 1.806 |
| S8-C9 | 1.808 |
| C9-C10 | 1.522 |
| C3-C11 | 1.493 |
| C11:N12 | 1.370 |
| N12:C13 | 1.366 |
| C13:C14 | 1.373 |
| C14:C15 | 1.426 |
| C15-C16 | 1.469 |
| C16=C17 | 1.338 |
| C17-C18 | 1.494 |
| C18-C19 | 1.521 |
| C19-C20 | 1.535 |
| C20-C21 | 1.536 |
| C21-C22 | 1.515 |
| C22-O23 | 1.426 |
| C10-C5 | 1.524 |
| C15:C11 | 1.384 |
| O23-C18 | 1.437 |
| C2-H24 | 1.101 |
| C3-H25 | 1.092 |
| N4-H26 | 1.015 |
| C5-H27 | 1.098 |
| C6-H28 | 1.095 |
| C6-H29 | 1.092 |
| C7-H30 | 1.089 |
| C7-H31 | 1.092 |
| C9-H32 | 1.090 |
| C9-H33 | 1.089 |
| C10-H34 | 1.092 |
| C10-H35 | 1.094 |
| N12-H36 | 1.005 |
| C13-H37 | 1.075 |
| C14-H38 | 1.077 |
| C16-H39 | 1.085 |
| C17-H40 | 1.085 |
| C18-H41 | 1.095 |
| C19-H42 | 1.092 |
| C19-H43 | 1.090 |
| C20-H44 | 1.090 |
| C20-H45 | 1.090 |
| C21-H46 | 1.092 |
| C21-H47 | 1.090 |
| C22-H48 | 1.096 |
| C22-H49 | 1.089 |

| angle | value (degrees) |
| --- | --- |
| O1-C2-C3 | 124.3 |
| C2-C3-N4 | 102.3 |
| C2-C3-C11 | 115.3 |
| N4-C3-C11 | 115.6 |
| C3-N4-C5 | 114.8 |
| N4-C5-C6 | 108.5 |
| N4-C5-C10 | 110.0 |
| C6-C5-C10 | 111.7 |
| C5-C6-C7 | 111.8 |
| C6-C7-S8 | 112.3 |
| C7-S8-C9 | 97.4 |
| S8-C9-C10 | 112.4 |
| C9-C10-C5 | 112.2 |
| C3-C11-N12 | 122.7 |

**Cc1cc(S(=O)(=O)CC(N)=O)oc1N(O)CS(N)(=O)=O**

| bond | length (Å) |
| --- | --- |
| C1-C2 | 1.491 |
| C2:C3 | 1.427 |
| C3:C4 | 1.359 |
| C4-S5 | 1.736 |
| S5=O6 | 1.436 |
| S5=O7 | 1.425 |
| S5-C8 | 1.787 |
| C8-C9 | 1.520 |
| C9-N10 | 1.347 |
| C9=O11 | 1.221 |
| C4:O12 | 1.363 |
| O12:C13 | 1.357 |
| C13-N14 | 1.382 |
| N14-O15 | 1.422 |
| N14-C16 | 1.443 |
| C16-S17 | 1.788 |
| S17-N18 | 1.625 |
| S17=O19 | 1.433 |
| S17=O20 | 1.422 |
| C13:C2 | 1.367 |
| C1-H21 | 1.089 |
| C1-H22 | 1.088 |
| C1-H23 | 1.089 |
| C3-H24 | 1.076 |
| C8-H25 | 1.085 |
| C8-H26 | 1.091 |
| N10-H27 | 1.004 |
| N10-H28 | 1.007 |
| O15-H29 | 0.968 |
| C16-H30 | 1.090 |
| C16-H31 | 1.086 |
| N18-H32 | 1.014 |
| N18-H33 | 1.010 |

| angle | value (degrees) |
| --- | --- |
| C1-C2-C3 | 128.3 |
| C1-C2-C13 | 126.6 |
| C3-C2-C13 | 105.0 |
| C2-C3-C4 | 106.7 |
| C3-C4-S5 | 132.6 |
| C3-C4-O12 | 110.7 |
| S5-C4-O12 | 115.1 |
| C4-S5-O6 | 106.3 |
| C4-S5-O7 | 111.9 |
| C4-S5-C8 | 100.6 |
| O6-S5-O7 | 120.5 |
| O6-S5-C8 | 108.8 |
| O7-S5-C8 | 107.0 |
| S5-C8-C9 | 113.7 |

**CC(=O)O/N=C/c1ccccc1**

| bond | length (Å) |
| --- | --- |
| C1-C2 | 1.498 |
| C2=O3 | 1.196 |
| C2-O4 | 1.374 |
| O4-N5 | 1.408 |
| N5=C6 | 1.278 |
| C6-C7 | 1.462 |
| C7:C8 | 1.394 |
| C8:C9 | 1.391 |
| C9:C10 | 1.389 |
| C10:C11 | 1.395 |
| C11:C12 | 1.385 |
| C12:C7 | 1.399 |
| C1-H13 | 1.084 |
| C1-H14 | 1.087 |
| C1-H15 | 1.087 |
| C6-H16 | 1.087 |
| C8-H17 | 1.082 |
| C9-H18 | 1.080 |
| C10-H19 | 1.081 |
| C11-H20 | 1.081 |
| C12-H21 | 1.080 |

| angle | value (degrees) |
| --- | --- |
| C1-C2-O3 | 125.5 |
| C1-C2-O4 | 117.7 |
| O3-C2-O4 | 116.8 |
| C2-O4-N5 | 113.8 |
| O4-N5-C6 | 109.0 |
| N5-C6-C7 | 120.8 |
| C6-C7-C8 | 118.5 |
| C6-C7-C12 | 122.0 |
| C8-C7-C12 | 119.5 |
| C7-C8-C9 | 120.4 |
| C8-C9-C10 | 119.9 |
| C9-C10-C11 | 119.9 |
| C10-C11-C12 | 120.3 |
| C11-C12-C7 | 120.0 |